Computed isomers of C5H14Si2 (isolated molecules, 298.15 K, from a machine-learned potential, ±0.7 kJ/mol)

isomer: enthalpy above the lowest of these (kJ/mol)
C[Si](C)(C)/C=C\[SiH3]: 11
C[Si](C)(C)/C=C/[SiH3]: 0